Computed bond dissociation enthalpies (isolated molecules, 298.15 K, some bonds left out, ±0.02 eV)

**CN(C)N1CCOC(O)C1**

bond	radicals formed	bond dissociation enthalpy (eV)
C-N	methyl radical, [CH3] + C[N]N1CCOC(O)C1	2.744
N-N	C[N]C + OC1C[N]CCO1	2.553
C-O	CN(C)N1C[CH]OCC1 + hydroxyl radical, [OH]	4.372
C-H	[CH2]N(C)N1CCOC(O)C1 + hydrogen atom, [H]	4.034
C-H	CN(C)N1[CH]COC(O)C1 + hydrogen atom, [H]	4.089
C-H	CN(C)N1C[CH]OC(O)C1 + hydrogen atom, [H]	4.202
C-H	CN(C)N1CCO[C](O)C1 + hydrogen atom, [H]	4.269
O-H	CN(C)N1CCOC([O])C1 + hydrogen atom, [H]	4.644
C-H	CN(C)N1[CH]C(O)OCC1 + hydrogen atom, [H]	4.063

**CN(C)N1CCOC([N+](=O)[O-])C1**

bond	radicals formed	bond dissociation enthalpy (eV)
C-N	methyl radical, [CH3] + C[N]N1CCOC([N+](=O)[O-])C1	2.838
N-N	C[N]C + O=[N+]([O-])C1C[N]CCO1	2.575
C-H	[CH2]N(C)N1CCOC([N+](=O)[O-])C1 + hydrogen atom, [H]	4.033
C-H	CN(C)N1[CH]COC([N+](=O)[O-])C1 + hydrogen atom, [H]	4.081
C-H	CN(C)N1C[CH]OC([N+](=O)[O-])C1 + hydrogen atom, [H]	4.295
C-H	CN(C)N1[CH]C([N+](=O)[O-])OCC1 + hydrogen atom, [H]	3.954
C-N	CN(C)N1C[CH]OCC1 + O=[N+][O-]	2.651

**CN(C)N1CCOCC1**

bond	radicals formed	bond dissociation enthalpy (eV)
C-N	methyl radical, [CH3] + C[N]N1CCOCC1	2.777
N-N	C[N]C + C1COCC[N]1	2.485
C-H	[CH2]N(C)N1CCOCC1 + hydrogen atom, [H]	4.021
C-H	CN(C)N1[CH]COCC1 + hydrogen atom, [H]	4.039
C-H	CN(C)N1C[CH]OCC1 + hydrogen atom, [H]	4.223

**CN1CCOC(C(N)=O)C1**

bond	radicals formed	bond dissociation enthalpy (eV)
C-N	methyl radical, [CH3] + NC(=O)C1C[N]CCO1	3.522
C-C	CN1C[CH]OCC1 + N[C]=O	3.786
C-N	CN1CCOC([C]=O)C1 + amino radical, [NH2]	4.428
C-H	[CH2]N1CCOC(C(N)=O)C1 + hydrogen atom, [H]	4.055
C-H	CN1[CH]COC(C(N)=O)C1 + hydrogen atom, [H]	4.029
C-H	CN1C[CH]OC(C(N)=O)C1 + hydrogen atom, [H]	4.244
N-H	CN1CCOC(C([NH])=O)C1 + hydrogen atom, [H]	5.046
C-H	CN1[CH]C(C(N)=O)OCC1 + hydrogen atom, [H]	4.042

**CN1CCOC(C2CC2)C1**

bond	radicals formed	bond dissociation enthalpy (eV)
C-N	methyl radical, [CH3] + C1COC(C2CC2)C[N]1	3.477
C-C	CN1C[CH]OCC1 + [CH]1CC1	4.258
C-H	[CH2]N1CCOC(C2CC2)C1 + hydrogen atom, [H]	4.119
C-H	CN1[CH]COC(C2CC2)C1 + hydrogen atom, [H]	4.038
C-H	CN1C[CH]OC(C2CC2)C1 + hydrogen atom, [H]	4.204
C-H	CN1CCO[C](C2CC2)C1 + hydrogen atom, [H]	4.104
C-H	CN1CCOC([C]2CC2)C1 + hydrogen atom, [H]	4.675
C-H	CN1CCOC(C2[CH]C2)C1 + hydrogen atom, [H]	4.738
C-H	CN1[CH]C(C2CC2)OCC1 + hydrogen atom, [H]	4.037

**CN1CCOC(CO)C1**

bond	radicals formed	bond dissociation enthalpy (eV)
C-N	methyl radical, [CH3] + OCC1C[N]CCO1	3.486
C-C	CN1C[CH]OCC1 + [CH2]O	3.784
C-O	[CH2]C1CN(C)CCO1 + hydroxyl radical, [OH]	4.170
C-H	[CH2]N1CCOC(CO)C1 + hydrogen atom, [H]	4.047
C-H	CN1[CH]COC(CO)C1 + hydrogen atom, [H]	4.037
C-H	CN1C[CH]OC(CO)C1 + hydrogen atom, [H]	4.232
C-H	CN1CCO[C](CO)C1 + hydrogen atom, [H]	4.200
C-H	CN1CCOC([CH]O)C1 + hydrogen atom, [H]	4.130
O-H	CN1CCOC(C[O])C1 + hydrogen atom, [H]	4.614
C-H	CN1[CH]C(CO)OCC1 + hydrogen atom, [H]	4.026

**CN1CCOC(Cc2ccccc2)C1**

bond	radicals formed	bond dissociation enthalpy (eV)
C-N	methyl radical, [CH3] + c1ccc(CC2C[N]CCO2)cc1	3.496
C-C	CN1C[CH]OCC1 + benzyl radical, [CH2]c1ccccc1	3.366
C-C	[CH2]C1CN(C)CCO1 + phenyl radical, [c]1ccccc1	4.518
C-H	[CH2]N1CCOC(Cc2ccccc2)C1 + hydrogen atom, [H]	4.038
C-H	CN1[CH]COC(Cc2ccccc2)C1 + hydrogen atom, [H]	4.035
C-H	CN1C[CH]OC(Cc2ccccc2)C1 + hydrogen atom, [H]	4.213
C-H	CN1CCO[C](Cc2ccccc2)C1 + hydrogen atom, [H]	4.174
C-H	CN1CCOC([CH]c2ccccc2)C1 + hydrogen atom, [H]	3.880
C-H	CN1CCOC(Cc2[c]cccc2)C1 + hydrogen atom, [H]	4.879
C-H	CN1CCOC(Cc2c[c]ccc2)C1 + hydrogen atom, [H]	4.878
C-H	CN1CCOC(Cc2cc[c]cc2)C1 + hydrogen atom, [H]	4.894
C-H	CN1[CH]C(Cc2ccccc2)OCC1 + hydrogen atom, [H]	4.034

**CN1CCOC(Cl)C1**

bond	radicals formed	bond dissociation enthalpy (eV)
C-N	methyl radical, [CH3] + ClC1C[N]CCO1	3.513
C-Cl	CN1C[CH]OCC1 + chlorine atom, [Cl]	3.662
C-H	[CH2]N1CCOC(Cl)C1 + hydrogen atom, [H]	4.043
C-H	CN1[CH]COC(Cl)C1 + hydrogen atom, [H]	4.030
C-H	CN1C[CH]OC(Cl)C1 + hydrogen atom, [H]	4.305
C-H	CN1CCO[C](Cl)C1 + hydrogen atom, [H]	4.191
C-H	CN1[CH]C(Cl)OCC1 + hydrogen atom, [H]	3.860